Computed positions (Å), relaxed molecules. Atoms in the order of the SMILES, hydrogens last

## COC(=O)/C=C(/C1CC1)[N+](=O)[O-]

atom x y z
C1 1.331 2.914 2.726
O2 1.564 1.825 1.824
C3 0.452 1.354 1.237
O4 -0.652 1.792 1.436
C5 0.790 0.240 0.332
C6 -0.109 -0.426 -0.395
C7 0.187 -1.542 -1.302
C8 -0.765 -2.709 -1.441
C9 -0.604 -1.748 -2.574
N10 -1.533 -0.053 -0.330
O11 -2.221 -0.652 0.478
O12 -1.921 0.769 -1.141
H13 2.308 3.187 3.107
H14 0.873 3.746 2.199
H15 0.675 2.598 3.533
H16 1.828 -0.049 0.262
H17 1.241 -1.770 -1.344
H18 -1.679 -2.670 -0.871
H19 -0.310 -3.684 -1.523
H20 -1.410 -1.059 -2.771
H21 -0.040 -2.060 -3.439

Angles: C1–O2–C3 114°, O2–C3–O4 124°, O2–C3–C5 110°, O4–C3–C5 126°, C3–C5–C6 124°, C5–C6–C7 125°, C5–C6–N10 120°, C7–C6–N10 114°, C6–C7–C8 121°, C6–C7–C9 121°, C8–C7–C9 59°, C7–C8–C9 60°, C7–C9–C8 60°, C6–N10–O11 117°, C6–N10–O12 117°, O11–N10–O12 126°

C5=C6 Z: C3 and N10 on the same side

## OB(O)/C=C/C=C\C=C/Oc1ccccc1

atom x y z
O1 1.842 -6.818 1.034
B2 1.573 -5.654 0.380
O3 1.844 -5.605 -0.962
C4 0.985 -4.472 1.199
C5 0.809 -3.223 0.722
C6 0.280 -2.126 1.505
C7 0.115 -0.853 1.082
C8 0.424 -0.349 -0.237
C9 0.296 0.939 -0.588
O10 -0.067 1.890 0.319
C11 -0.654 3.032 -0.171
C12 -1.462 3.030 -1.302
C13 -2.045 4.224 -1.718
C14 -1.832 5.400 -1.011
C15 -1.030 5.381 0.128
C16 -0.437 4.200 0.551
H17 2.200 -7.482 0.441
H18 1.603 -4.773 -1.368
H19 0.715 -4.650 2.236
H20 1.084 -3.000 -0.305
H21 0.003 -2.366 2.525
H22 -0.282 -0.130 1.782
H23 0.790 -1.014 -1.005
H24 0.525 1.303 -1.581
H25 -1.655 2.110 -1.833
H26 -2.676 4.226 -2.595
H27 -2.289 6.322 -1.339
H28 -0.859 6.292 0.685
H29 0.194 4.166 1.427

Angles: O1–B2–O3 118°, O1–B2–C4 118°, O3–B2–C4 124°, B2–C4–C5 125°, C4–C5–C6 124°, C5–C6–C7 126°, C6–C7–C8 126°, C7–C8–C9 124°, C8–C9–O10 121°, C9–O10–C11 117°, O10–C11–C12 122°, O10–C11–C16 117°, C12–C11–C16 121°, C11–C12–C13 119°, C12–C13–C14 121°, C13–C14–C15 120°, C14–C15–C16 120°, C11–C16–C15 119°

C4=C5 E: B2 and C6 on opposite sides
C6=C7 Z: C5 and C8 on the same side
C8=C9 Z: C7 and O10 on the same side